## Bond dissociation enthalpies, computed (isolated molecules, 298.15 K, ±0.5 kcal/mol)

### COC1CCCC(C(C)C)O1

bond,radicals formed,bond dissociation enthalpy (kcal/mol)
C-O,[CH3] + CC(C)C1CCCC([O])O1,84.2
C-O,C[O] + CC(C)C1CCC[CH]O1,90.9
C-C,COC1CCC[CH]O1 + C[CH]C,86.7
C-C,C[CH]C1CCCC(OC)O1 + [CH3],88.8
C-H,[CH2]OC1CCCC(C(C)C)O1 + [H],96.6
C-H,CO[C]1CCCC(C(C)C)O1 + [H],95.2
C-H,COC1[CH]CCC(C(C)C)O1 + [H],100.9
C-H,COC1C[CH]CC(C(C)C)O1 + [H],99.0
C-H,COC1CC[CH]C(C(C)C)O1 + [H],99.8
C-H,COC1CCC[C](C(C)C)O1 + [H],95.5
C-H,COC1CCCC([C](C)C)O1 + [H],97.8
C-H,[CH2]C(C)C1CCCC(OC)O1 + [H],101.7

### COC1CCCC(C(F)(F)F)O1

bond,radicals formed,bond dissociation enthalpy (kcal/mol)
C-O,[CH3] + [O]C1CCCC(C(F)(F)F)O1,85.3
C-O,C[O] + FC(F)(F)C1CCC[CH]O1,92.2
C-C,COC1CCC[CH]O1 + F[C](F)F,97.2
C-F,COC1CCCC([C](F)F)O1 + [F],127.6
C-H,[CH2]OC1CCCC(C(F)(F)F)O1 + [H],97.4
C-H,CO[C]1CCCC(C(F)(F)F)O1 + [H],96.6
C-H,COC1[CH]CCC(C(F)(F)F)O1 + [H],101.5
C-H,COC1C[CH]CC(C(F)(F)F)O1 + [H],99.8
C-H,COC1CC[CH]C(C(F)(F)F)O1 + [H],101.2
C-H,COC1CCC[C](C(F)(F)F)O1 + [H],96.4

### COC1CCCC(C)O1

bond,radicals formed,bond dissociation enthalpy (kcal/mol)
C-O,[CH3] + CC1CCCC([O])O1,84.4
C-O,C[O] + CC1CCC[CH]O1,90.9
C-C,COC1CCC[CH]O1 + [CH3],89.4
C-H,[CH2]OC1CCCC(C)O1 + [H],98.4
C-H,CO[C]1CCCC(C)O1 + [H],95.4
C-H,COC1[CH]CCC(C)O1 + [H],101.3
C-H,COC1C[CH]CC(C)O1 + [H],99.6
C-H,COC1CC[CH]C(C)O1 + [H],100.5
C-H,COC1CCC[C](C)O1 + [H],95.6
C-H,[CH2]C1CCCC(OC)O1 + [H],102.9